**Geometry (calculated, gas phase, Å, at the energy minimum)**

17
C5H8N2O2
H 0.72 1.30 -1.44
H -1.00 -1.11 1.02
H 1.53 -0.18 -0.96
C 0.67 0.47 -0.75
H 0.90 0.21 1.41
O -0.33 2.98 0.55
C 0.87 0.99 0.67
C -0.63 -0.30 -0.96
H -1.48 0.37 -0.85
H -1.70 -2.06 -0.28
N -0.29 1.86 1.03
C 0.34 -2.36 0.03
C -0.83 -1.47 0.01
O -1.16 1.37 1.74
N 1.29 -3.01 0.03
H -0.65 -0.67 -1.98
H 1.75 1.63 0.73

Structure: N#CCCCC[N+](=O)[O-]

18
C5H11NSi
C 0.04 0.19 0.06
H 0.48 0.96 0.70
H 0.11 -0.41 -2.02
H -1.04 0.36 0.07
C -1.66 -1.24 2.13
H -0.10 -1.96 0.02
N -2.81 -1.16 2.13
Si 0.29 2.03 -2.10
H 1.41 -1.35 0.68
H 0.93 3.05 -1.24
H 0.09 -2.30 2.50
H 0.85 2.12 -3.46
H 0.21 -0.56 2.72
H 1.65 0.13 -1.39
C -0.20 -1.34 2.08
H -1.16 2.32 -2.16
C 0.58 0.33 -1.37
C 0.33 -1.18 0.65

Structure: N#CCCCC[SiH3]

17
C4H8NO3P
P 1.55 -0.10 0.58
O 2.02 1.32 0.03
H 2.68 1.23 -0.67
H 2.87 -1.07 1.94
H -0.47 -0.60 1.66
C -1.06 0.57 -0.08
O 2.32 -0.28 1.96
H -1.83 -1.44 -0.33
H -0.64 1.36 -0.70
O 1.76 -1.21 -0.36
H -2.00 0.96 0.32
C -2.26 -0.33 -2.04
H -0.07 1.11 1.77
N -2.97 -0.04 -2.90
H -0.44 -1.08 -1.34
C -1.36 -0.66 -0.93
C -0.12 0.26 1.09

Structure: N#CCCCP(=O)(O)O

25
C11H10F3N
C -1.29 -0.77 -0.99
H 1.36 0.81 -2.13
C -0.08 2.04 0.76
H -0.27 1.44 -1.92
H -0.49 1.11 1.17
C -0.79 -2.98 -0.17
C 0.57 -2.68 -0.19
F 0.86 4.06 1.53
C 0.38 2.87 1.93
H 1.84 1.23 0.27
N -1.58 -5.33 0.59
H 1.44 2.69 -0.60
C -1.23 -4.28 0.25
C 1.03 1.75 -0.23
H 1.29 -3.42 0.12
C 0.54 0.91 -1.42
F -0.62 3.11 2.78
C 0.07 -0.45 -1.00
H -2.78 -2.27 -0.56
H -0.90 2.58 0.29
C 0.99 -1.42 -0.60
H 2.05 -1.19 -0.61
F 1.36 2.26 2.61
H -2.02 -0.03 -1.30
C -1.72 -2.02 -0.57

Structure: N#Cc1ccc(CCCC(F)(F)F)cc1

25
C11H11F2N
C -2.88 2.51 2.30
C -0.98 -0.06 -0.48
F 3.92 -1.79 -0.99
H 4.08 -0.17 0.14
H -2.61 -0.14 2.51
H 2.25 0.15 -1.51
C -2.17 0.26 1.61
H -0.09 -0.44 -2.38
H 1.65 0.27 0.14
C -1.55 -0.57 0.69
H -1.74 3.23 0.01
C 2.04 -0.42 -0.60
C -1.06 1.32 -0.71
H -0.63 1.73 -1.62
H -1.50 -1.63 0.89
C -1.68 2.16 0.20
C 1.03 -1.53 -0.89
H -0.94 -1.81 -1.68
C -0.29 -0.98 -1.44
H 1.45 -2.23 -1.61
H 0.84 -2.09 0.03
N -3.40 3.21 3.06
C -2.24 1.64 1.36
C 3.35 -0.95 -0.09
F 3.16 -1.67 1.05

Structure: N#Cc1ccc(CCCC(F)F)cc1

27
C11H14N2
H -0.07 -1.95 -1.49
H -2.11 -0.58 2.31
H -0.59 0.64 3.75
C 0.47 0.17 1.95
H 1.85 -1.48 1.88
C -0.30 -0.25 3.19
H -1.70 -1.06 -3.11
H 0.36 -0.83 3.85
H 2.57 0.15 0.13
C 0.85 -0.05 -1.10
C 1.11 -1.01 1.22
N -2.73 1.90 -4.63
H -0.10 2.87 -2.56
H 2.32 -1.46 -0.50
C -0.08 -0.89 -1.72
H 0.35 -1.76 1.01
H 1.23 0.89 2.23
N -1.43 -1.11 2.83
C -0.09 1.82 -2.32
C 0.83 1.31 -1.41
H -1.90 -1.44 3.66
C -1.01 0.96 -2.94
C -1.96 1.48 -3.87
H 1.53 1.98 -0.94
C -0.99 -0.40 -2.63
C 1.81 -0.60 -0.08
H -0.22 0.69 1.27

Structure: N#Cc1ccc(CCCCN)cc1